Heats of reaction (computed, isolated molecules, 298.15 K, ±3 kJ/mol)

reaction: reaction enthalpy (kJ/mol)
C=C(C)CC(=O)OOC(C)=O + O (water) = CC(=O)OOC(=O)CC(C)(C)O: -68
C=C(C)CC(=O)OOC(C)=O + Cl (hydrogen chloride) = CC(=O)OOC(=O)CC(C)CCl: -59
C=C(C)CC(=O)OOC(C)=O + C (methane) = C=C(C)C (isobutene) + CC(=O)OOC(C)=O: 6
C=C(C)CC(=O)OOC(C)=O + Br (hydrogen bromide) = CC(=O)OOC(=O)CC(C)(C)Br: -80
C=C(C)CC(=O)OOC(C)=O + BrBr (bromine) = CC(=O)OOC(=O)CC(C)(Br)CBr: -119
C=C(C)CC(=O)OOC(C)=O + ClCl (chlorine) = C=C(C)CC(=O)OOC(=O)CCl + Cl (hydrogen chloride): -89
C=C(C)CC(=O)OOC(C)=O + Cl (hydrogen chloride) = CC(=O)OOC(=O)CC(C)(C)Cl: -70
C=C(C)CC(=O)OOC(C)=O + C (methane) = C=C(C)CC + CC(=O)OOC=O: 43
C=CCCC(=O)OOC(C)=O + [H][H] (hydrogen) = C=CCCC(=O)O + CC(=O)O (acetic acid): -332
C=CCCC(=O)OOC(C)=O + [H][H] (hydrogen) = CCCCC(=O)OOC(C)=O: -127
C=CCCC(=O)OOC(C)=O + ClCl (chlorine) = C=CC(Cl)CC(=O)OOC(C)=O + Cl (hydrogen chloride): -120
C=CCCC(=O)OOC(C)=O + ClCl (chlorine) = C=CCCC(=O)OOC(=O)CCl + Cl (hydrogen chloride): -89
C=CCCC(=O)OOC(C)=O + BrBr (bromine) = CC(=O)OOC(=O)CCC(Br)CBr: -125
C=CCCC(=O)OOC(C)=O + O (water) = CC(=O)OOC(=O)CCC(C)O: -56
C=CCCC(=O)OOC(C)=O + Cl (hydrogen chloride) = CC(=O)OOC(=O)CCC(C)Cl: -75
C=CCCC(=O)OOC(C)=O + Cl (hydrogen chloride) = CC(=O)OOC(=O)CCCCCl: -66
CC#CCC(=O)OOC(C)=O + [H][H] (hydrogen) = CC=CCC(=O)OOC(C)=O: -172
CC#CCC(=O)OOC(C)=O + ClCl (chlorine) = CC#CC(Cl)C(=O)OOC(C)=O + Cl (hydrogen chloride): -91
CC#CCC(=O)OOC(C)=O + [H][H] (hydrogen) = CC#CCC(=O)O + CC(=O)O (acetic acid): -335
CC#CCC(=O)OOC(C)=O + ClCl (chlorine) = CC#CCC(=O)OOC(=O)CCl + Cl (hydrogen chloride): -90
CC#CCC(=O)OOC(C)=O + C (methane) = CC (ethane) + CC#CCC(=O)OOC=O: 46
CC(=O)CC(=O)OOC(C)=O + CN (methylamine) = CN=C(C)CC(=O)OOC(C)=O + O (water): -5
CC(=O)CC(=O)OOC(C)=O + [H][H] (hydrogen) = CC(=O)OOC(=O)CC(C)O: -73
CC(=O)CC(=O)OOC(C)=O + ClCl (chlorine) = CC(=O)OOC(=O)CC(=O)CCl + Cl (hydrogen chloride): -102
CC(=O)CC(=O)OOC(C)=O + CO (methanol) = COC(C)(O)CC(=O)OOC(C)=O: -47
CC(=O)CC(=O)OOC(C)=O + NO (hydroxylamine) = CC(=O)OOC(=O)CC(C)=NO + O (water): -46
CC(=O)CC(=O)OOC(C)=O + C (methane) = CC(=O)OOC(C)=O + CC(C)=O (acetone): 2
CC(=O)CC(=O)OOC(C)=O + C (methane) = CC(=O)OOC=O + CCC(C)=O (2-butanone): 35
CC(=O)CC(=O)OOC(C)=O + ClCl (chlorine) = CC(=O)OOC(=O)C(Cl)C(C)=O + Cl (hydrogen chloride): -94
CC(=O)NCC(=O)OOC(C)=O + C (methane) = CC(=O)OOC=O + CCNC(C)=O: 37
CC(=O)NCC(=O)OOC(C)=O + ClCl (chlorine) = CC(=O)NCC(=O)OOC(=O)CCl + Cl (hydrogen chloride): -88
CC(=O)NCC(=O)OOC(C)=O + O (water) = CC(=O)O (acetic acid) + CC(=O)OOC(=O)CN: 18
CC(=O)NCC(=O)OOC(C)=O + C (methane) = CC (ethane) + CC(=O)NCC(=O)OOC=O: 47
CC(=O)NCC(=O)OOC(C)=O + ClCl (chlorine) = CC(=O)OOC(=O)CNC(=O)CCl + Cl (hydrogen chloride): -110
CC(=O)NCC(=O)OOC(C)=O + [H][H] (hydrogen) = CC(=O)NCC(=O)O + CC(=O)O (acetic acid): -339
CC(=O)OCC(=O)OOC(C)=O + ClCl (chlorine) = CC(=O)OOC(=O)C(Cl)OC(C)=O + Cl (hydrogen chloride): -98
CC(=O)OCC(=O)OOC(C)=O + C (methane) = CC (ethane) + CC(=O)OCC(=O)OOC=O: 47
CC(=O)OCC(=O)OOC(C)=O + O (water) = CC(=O)O (acetic acid) + CC(=O)OOC(=O)CO: 7
CC(=O)OCC(=O)OOC(C)=O + ClCl (chlorine) = CC(=O)OOC(=O)COC(=O)CCl + Cl (hydrogen chloride): -94
CC(=O)OCC(=O)OOC(C)=O + C (methane) = CC(=O)OOC(C)=O + COC(C)=O (methyl acetate): 2
CC(=O)OCC(=O)OOC(C)=O + [H][H] (hydrogen) = CC(=O)O (acetic acid) + CC(=O)OCC(=O)O: -338